# Calculated bonds broken and formed (isolated molecules, 298.15 K, bond dissociation enthalpies in kcal/mol, ±0.5 kcal/mol)

CN(C)CC(F)P(C)C + O (water) → CN(C)CO + CP(C)CF; broken C-C in CN(C)CC(F)P(C)C 79.3, O-H in O (water) 118.6; formed C-O in CN(C)CO 90.2, C-H in CP(C)CF 96.9; ΔH 197.9 - 187.1 = 10.8 kcal/mol

CN(C)c1ccc(C#CCl)cc1 + [H][H] (hydrogen) → C#CCl (chloroacetylene) + CN(C)c1ccccc1 (dimethylaminobenzene); broken C-C in CN(C)c1ccc(C#CCl)cc1 141.3, H-H in [H][H] (hydrogen) 104.1; formed C-H in C#CCl (chloroacetylene) 132.6, C-H in CN(C)c1ccccc1 (dimethylaminobenzene) 113.7; ΔH 245.4 - 246.3 = -0.9 kcal/mol